**Heats of reaction, calculated (gas phase, 298.15 K, ±3 kJ/mol)**

| reaction | heat of reaction (kJ/mol) |
| --- | --- |
| ON=CC1C2CCCC12 + [H][H] = ON=CCC1CCCC1 | -131 |
| ON=CC1C2CCCC12 + [H][H] = ONCC1C2CCCC21 | -40 |
| ON=CC1C2CCCC12 + ClCl = ON=CC1C2CC(Cl)CC12 + Cl | -122 |
| ON=CC1C2CCCC12 + [H][H] = ON=CC1CCCCC1 | -155 |
| ON=CC1C2CCCC12 + ClCl = ON=CC1C2CCC(Cl)C12 + Cl | -132 |
| ON=CC1C2CCCC12 + C = C=NO + CC1C2CCCC12 | 34 |
| ON=CC1CC(Br)CS1 + ClCl = ON=CC1CC(Br)C(Cl)S1 + Cl | -116 |
| ON=CC1CC(Br)CS1 + ClCl = ON=CC1CC(Cl)(Br)CS1 + Cl | -112 |
| ON=CC1CC(Br)CS1 + [H][H] = ONCC1CC(Br)CS1 | -61 |
| ON=CC1CC(Br)CS1 + Cl = ON=CC1CC(Cl)CS1 + Br | 9 |
| ON=CC1CC(Br)CS1 = ON=CC1CC=CS1 + Br | 64 |
| ON=CC1CC(Br)CS1 + C = C=NO + CC1CC(Br)CS1 | 25 |
| ON=CC1CC(Br)CS1 + N = NC1CSC(C=NO)C1 + Br | 16 |
| ON=CC1CC(Br)CS1 = ON=CC1C=CCS1 + Br | 67 |